Enthalpies of isomers, computed (gas phase, 298.15 K, from a machine-learned potential, ±1 kJ/mol)

**C10H13NO2**

| isomer | ΔH relative to the lowest isomer listed (kJ/mol) |
| --- | --- |
| C#CC[C@H]1C(=O)NC(=O)[C@@H]1C(C)C | 0 |
| C#CC[C@H]1C(=O)NC(=O)[C@H]1C(C)C | 9 |

**C11H11NO5S**

| isomer | ΔH relative to the lowest isomer listed (kJ/mol) |
| --- | --- |
| C[S@](=O)[C@@H](O)/C=C\C(=O)c1ccc([N+](=O)[O-])cc1 | 0 |
| C[S@](=O)[C@H](O)/C=C/C(=O)c1ccc([N+](=O)[O-])cc1 | 1 |
| C[S@](=O)[C@@H](O)/C=C/C(=O)c1ccc([N+](=O)[O-])cc1 | 5 |
| C[S@](=O)[C@H](O)/C=C\C(=O)c1ccc([N+](=O)[O-])cc1 | 8 |

**C7H16BNO2**

| isomer | ΔH relative to the lowest isomer listed (kJ/mol) |
| --- | --- |
| NC[C@@H]1CC[C@@H](B(O)O)CC1 | 0 |
| NC[C@@H]1CC[C@H](B(O)O)CC1 | 1 |